Deprotonation enthalpies (calculated, gas phase, 298.15 K, from a machine-learned potential, ±0.018 eV)

O=CCC(F)(F)F:

| ion formed | atom | deprotonation enthalpy (eV) |
| --- | --- | --- |
| O=C[CH-]C(F)(F)F | C | 14.942 |

O=CCC(F)F:

| ion formed | atom | deprotonation enthalpy (eV) |
| --- | --- | --- |
| O=C[CH-]C(F)F | C | 15.027 |

O=CCC1CC1:

| ion formed | atom | deprotonation enthalpy (eV) |
| --- | --- | --- |
| O=C[CH-]C1CC1 | C | 15.755 |